Distorted molecules: computed positions (Å), relaxed positions (Å), forces (eV/Å, ±0.009) and work on the way back, half of force times distance (eV); atoms in the order of the SMILES, hydrogens last

COC(=O)[C@H]1CC[C@@H](C2CCC2)C1=O:

30
positions, relaxed positions, forces, work
C 3.441 -2.891 0.560 3.464 -2.899 0.562 0.013 -1.080 -0.203 0.004
O 2.167 -2.572 1.110 2.187 -2.574 1.125 0.118 -0.060 -0.229 0.000
C 1.789 -1.305 0.886 1.801 -1.310 0.926 -0.873 -1.525 1.768 0.034
O 2.480 -0.479 0.404 2.472 -0.481 0.364 1.060 1.466 -1.209 0.018
C 0.425 -1.092 1.449 0.413 -1.063 1.451 -1.197 1.986 -0.811 0.035
C 0.186 0.332 2.057 0.195 0.330 2.039 -0.230 -0.414 -1.593 0.014
C -1.290 0.667 1.676 -1.254 0.684 1.672 1.696 1.166 -1.383 0.043
C -1.443 0.163 0.219 -1.439 0.109 0.269 -0.020 -2.997 3.065 0.158
C -0.848 1.005 -0.783 -0.883 1.025 -0.816 -1.117 2.335 -2.705 0.088
C -1.645 2.351 -1.114 -1.629 2.348 -1.106 1.736 0.177 0.181 0.014
C -1.309 2.110 -2.610 -1.312 2.133 -2.603 0.261 1.468 0.762 0.019
C -1.083 0.691 -2.300 -1.087 0.636 -2.296 0.113 -3.597 -0.033 0.099
C -0.627 -1.149 0.278 -0.595 -1.153 0.283 0.812 0.013 -0.279 0.012
O -0.673 -2.046 -0.527 -0.668 -2.072 -0.492 -0.198 0.141 0.266 0.002
H 3.438 -2.739 -0.514 3.449 -2.739 -0.513 -0.066 -0.097 -0.134 0.000
H 3.623 -3.946 0.809 3.624 -3.945 0.792 -0.160 0.451 -0.198 0.002
H 4.225 -2.294 0.970 4.240 -2.281 1.006 0.355 0.510 0.426 0.014
H 0.156 -1.839 2.153 0.147 -1.857 2.151 -0.058 -0.846 0.538 0.007
H 0.853 1.047 1.545 0.889 1.022 1.565 -0.163 -0.360 0.465 0.006
H 0.369 0.309 3.108 0.374 0.358 3.112 0.110 0.266 0.658 0.008
H -1.951 0.234 2.359 -1.944 0.202 2.367 -1.147 -0.924 0.799 0.014
H -1.476 1.739 1.677 -1.440 1.756 1.709 0.089 0.155 0.265 0.007
H -2.452 -0.182 0.043 -2.473 -0.140 0.026 -0.423 0.433 -0.541 0.018
H 0.196 1.234 -0.633 0.176 1.228 -0.634 0.301 0.018 0.263 -0.003
H -2.689 2.293 -0.915 -2.696 2.235 -0.910 -0.825 -0.350 0.212 0.014
H -1.249 3.246 -0.625 -1.270 3.257 -0.627 -0.103 -0.004 -0.222 0.001
H -2.054 2.366 -3.319 -2.082 2.394 -3.324 -0.672 0.180 -0.669 0.014
H -0.387 2.602 -2.877 -0.381 2.623 -2.881 0.281 0.269 -0.080 0.004
H -2.034 0.083 -2.427 -2.005 0.061 -2.418 1.057 0.625 0.248 0.010
H -0.266 0.120 -2.820 -0.276 0.118 -2.801 -0.752 0.596 0.375 0.007

Sum of the work: 0.661 eV. Energy above the relaxed shape: 0.651 eV

C#CC[C@H](C=C)OC(=O)COC(F)(F)F:

24
positions, relaxed positions, forces, work
C -0.716 -1.390 -3.451 -0.716 -1.390 -3.451 -0.018 0.011 0.034 0.000
C -1.262 -0.977 -2.459 -1.262 -0.977 -2.459 0.008 0.001 -0.010 0.000
C -1.901 -0.463 -1.250 -1.901 -0.463 -1.250 0.020 0.006 -0.008 0.000
C -1.101 0.662 -0.590 -1.101 0.662 -0.590 -0.027 -0.017 -0.015 0.000
C -0.894 1.837 -1.483 -0.894 1.837 -1.483 0.014 0.009 -0.026 0.000
C -1.371 3.046 -1.197 -1.371 3.046 -1.197 -0.002 -0.006 0.011 0.000
O 0.216 0.172 -0.240 0.216 0.172 -0.240 0.032 -0.013 0.035 0.000
C 0.287 -0.574 0.870 0.287 -0.574 0.870 0.010 -0.014 -0.030 0.000
O -0.631 -0.844 1.591 -0.631 -0.844 1.591 -0.002 -0.003 0.027 0.000
C 1.718 -1.045 1.042 1.718 -1.045 1.042 -0.010 0.079 -0.120 0.000
O 1.886 -1.765 2.251 1.886 -1.765 2.251 0.523 0.367 0.337 0.000
C 2.306 -1.030 3.292 2.306 -1.030 3.292 1.558 0.486 -0.218 0.000
F 2.273 -1.783 4.370 2.273 -1.783 4.370 0.413 0.374 -0.373 0.000
F 3.687 -0.549 3.104 3.561 -0.593 3.121 -3.180 -1.068 0.430 0.227
F 1.556 0.054 3.496 1.556 0.054 3.496 0.659 -0.191 -0.121 0.000
H -0.245 -1.761 -4.327 -0.245 -1.761 -4.327 0.004 -0.006 -0.014 0.000
H -2.890 -0.072 -1.492 -2.890 -0.072 -1.492 -0.003 0.001 -0.002 0.000
H -2.035 -1.269 -0.529 -2.035 -1.269 -0.529 -0.003 -0.002 0.005 0.000
H -1.608 0.958 0.327 -1.608 0.958 0.327 -0.002 0.000 0.003 0.000
H -0.350 1.652 -2.402 -0.350 1.652 -2.402 -0.010 0.001 0.016 0.000
H -1.236 3.879 -1.871 -1.236 3.879 -1.871 0.004 -0.001 -0.005 0.000
H -1.910 3.232 -0.278 -1.910 3.232 -0.278 -0.005 0.004 -0.001 0.000
H 1.953 -1.731 0.232 1.953 -1.731 0.232 -0.001 -0.002 0.015 0.000
H 2.396 -0.196 0.977 2.396 -0.196 0.977 0.017 -0.015 0.025 0.000

Sum of the work: 0.227 eV. Energy above the relaxed shape: 0.261 eV

CC(=O)N[C@](N)(O)CCC(=O)O:

24
positions, relaxed positions, forces, work
C 2.868 -0.670 1.001 2.868 -0.670 1.001 0.034 0.001 0.009 0.000
C 2.011 0.182 0.105 2.011 0.182 0.105 -0.048 -0.038 -0.029 0.000
O 2.300 1.349 -0.143 2.300 1.349 -0.143 0.005 0.042 0.002 0.000
N 0.915 -0.419 -0.417 0.915 -0.419 -0.417 0.022 0.027 -0.006 0.000
C -0.104 0.338 -1.144 -0.104 0.338 -1.144 0.073 -0.074 0.009 0.000
N -0.969 -0.642 -1.729 -0.969 -0.642 -1.729 -0.038 0.048 -0.030 0.000
O 0.505 1.111 -2.144 0.505 1.111 -2.144 -0.032 0.015 0.030 0.000
C -0.913 1.239 -0.200 -0.913 1.239 -0.200 0.061 0.173 -0.066 0.000
C -1.266 0.601 1.149 -1.266 0.601 1.149 0.045 1.735 -0.018 0.000
C -1.935 -0.662 1.012 -1.878 -0.766 1.035 3.903 -7.721 1.661 0.532
O -1.311 -1.803 1.275 -1.311 -1.803 1.275 -2.338 4.698 -1.010 0.000
O -3.163 -0.717 0.642 -3.163 -0.717 0.642 -1.983 1.090 -0.687 0.000
H 3.889 -0.645 0.629 3.889 -0.645 0.629 -0.014 0.000 0.001 0.000
H 2.867 -0.231 1.997 2.867 -0.231 1.997 -0.002 0.001 -0.007 0.000
H 2.524 -1.699 1.062 2.524 -1.699 1.062 -0.012 -0.006 0.003 0.000
H 0.602 -1.291 -0.018 0.602 -1.291 -0.018 -0.072 -0.010 0.043 0.000
H -1.724 -0.170 -2.209 -1.724 -0.170 -2.209 0.019 0.010 -0.022 0.000
H -0.444 -1.157 -2.426 -0.444 -1.157 -2.426 -0.006 -0.014 0.009 0.000
H 1.228 1.589 -1.705 1.228 1.589 -1.705 0.005 -0.007 -0.001 0.000
H -1.816 1.544 -0.729 -1.816 1.544 -0.729 -0.014 0.020 -0.016 0.000
H -0.328 2.135 -0.006 -0.328 2.135 -0.006 0.001 -0.002 -0.003 0.000
H -0.373 0.502 1.760 -0.373 0.502 1.760 -0.134 -0.241 -0.044 0.000
H -1.968 1.251 1.669 -1.968 1.251 1.669 0.102 0.323 0.033 0.000
H -3.451 -1.633 0.545 -3.451 -1.633 0.545 0.424 -0.071 0.140 0.000

Sum of the work: 0.532 eV. Energy above the relaxed shape: 0.576 eV

O=C(OCCCl)OCC(F)(F)F:

18
positions, relaxed positions, forces, work
O 0.763 0.180 1.079 0.783 0.236 1.062 1.548 1.450 0.634 0.051
C -0.120 -0.354 0.514 -0.126 -0.364 0.558 -2.934 -0.693 0.455 0.022
O -0.091 -1.508 -0.084 -0.052 -1.517 -0.097 1.578 -1.809 -0.799 0.044
C 1.273 -2.116 -0.104 1.271 -2.069 -0.196 -1.664 6.304 -5.261 0.392
C 2.039 -1.477 -1.400 2.020 -1.405 -1.330 -0.156 3.115 5.361 0.301
Cl 3.590 -2.153 -1.527 3.611 -2.184 -1.484 1.508 -1.001 -0.337 0.024
O -1.455 0.006 0.530 -1.418 0.004 0.567 1.230 1.109 -0.052 0.021
C -1.701 1.315 1.106 -1.683 1.263 1.159 1.910 -1.417 1.488 0.093
C -1.799 2.343 0.035 -1.839 2.306 0.075 -5.833 -1.049 3.384 0.204
F -0.763 2.422 -0.606 -0.745 2.400 -0.680 4.084 0.597 -3.690 0.167
F -2.906 1.989 -0.756 -2.863 2.033 -0.732 1.661 1.267 0.496 0.070
F -2.034 3.524 0.669 -2.062 3.498 0.635 -0.350 -0.244 -0.877 0.023
H 1.171 -3.037 -0.356 1.123 -3.124 -0.397 -0.994 -5.985 -0.789 0.300
H 1.755 -1.876 0.720 1.800 -1.938 0.744 2.210 0.784 3.822 0.071
H 2.203 -0.349 -1.163 2.184 -0.351 -1.128 -0.446 -1.873 -0.407 -0.001
H 1.488 -1.527 -2.245 1.495 -1.531 -2.272 -1.658 -0.658 -2.574 0.030
H -2.582 1.143 1.701 -2.624 1.181 1.694 -0.372 0.630 -0.022 0.020
H -0.815 1.619 1.767 -0.878 1.563 1.824 -1.320 -0.530 -0.830 0.033

Sum of the work: 1.865 eV. Energy above the relaxed shape: 1.826 eV